Conformers, calculated (isolated molecules, atoms numbered as in the SMILES, hydrogens last, machine-learned potential, ±0.1 kcal/mol)

C#CN1CCC[C@H]2[C@H](C[C@H]3CCC[C@@H](P(C)C)C3)CC[C@H]21

| conformer | shape | energy above the lowest (kcal/mol) |
| --- | --- | --- |
| 1 | C7-C8-C9-C10 -178°; C8-C9-C10-C11 177°; C13-C14-P15-C16 -55°; C9 on C10 equatorial; P15 on C14 equatorial | 0.00 |
| 2 | C7-C8-C9-C10 67°; C8-C9-C10-C11 64°; C13-C14-P15-C16 81°; C9 on C10 equatorial; P15 on C14 equatorial | 0.04 |
| 3 | C7-C8-C9-C10 67°; C8-C9-C10-C11 64°; C13-C14-P15-C16 -55°; C9 on C10 equatorial; P15 on C14 equatorial | 0.15 |
| 4 | C7-C8-C9-C10 82°; C8-C9-C10-C11 -61°; C13-C14-P15-C16 -171°; C9 on C10 equatorial; P15 on C14 equatorial | 0.78 |
| 5 | C7-C8-C9-C10 162°; C8-C9-C10-C11 64°; C13-C14-P15-C16 -168°; C9 on C10 equatorial; P15 on C14 equatorial | 0.89 |

C#CN1CCC[C@H]2[C@H](C[C@H]3CCC[C@@H](P(C)C)C3)CC[C@@H]21

| conformer | shape | energy above the lowest (kcal/mol) |
| --- | --- | --- |
| 1 | C7-C8-C9-C10 63°; C8-C9-C10-C11 58°; C13-C14-P15-C16 -177° | 0.00 |
| 2 | C7-C8-C9-C10 180°; C8-C9-C10-C11 174°; C13-C14-P15-C16 -69°; C9 on C10 equatorial; P15 on C14 equatorial | 0.55 |
| 3 | C7-C8-C9-C10 161°; C8-C9-C10-C11 63°; C13-C14-P15-C16 -176° | 0.69 |
| 4 | C7-C8-C9-C10 63°; C8-C9-C10-C11 59°; C13-C14-P15-C16 42° | 1.34 |
| 5 | C7-C8-C9-C10 57°; C8-C9-C10-C11 61°; C13-C14-P15-C16 -176°; C9 on C10 equatorial; P15 on C14 equatorial | 1.77 |

C#CN1CCC[C@H]2[C@H](C[C@@H]3CCC[C@@H](P(C)C)C3)CC[C@@H]21

| conformer | shape | energy above the lowest (kcal/mol) |
| --- | --- | --- |
| 1 | C7-C8-C9-C10 -179°; C8-C9-C10-C11 -64°; C13-C14-P15-C16 101°; C9 on C10 equatorial; P15 on C14 axial | 0.00 |
| 2 | C7-C8-C9-C10 175°; C8-C9-C10-C11 -74°; C13-C14-P15-C16 -175° | 1.76 |
| 3 | C7-C8-C9-C10 -39°; C8-C9-C10-C11 -62°; C13-C14-P15-C16 -70°; C9 on C10 equatorial; P15 on C14 axial | 2.04 |
| 4 | C7-C8-C9-C10 172°; C8-C9-C10-C11 73°; C13-C14-P15-C16 -72°; C9 on C10 equatorial; P15 on C14 axial | 2.12 |
| 5 | C7-C8-C9-C10 168°; C8-C9-C10-C11 67°; C13-C14-P15-C16 101°; C9 on C10 equatorial; P15 on C14 axial | 2.35 |

Nc1ccc(CCCOc2ccccc2)cc1

| conformer | shape | energy above the lowest (kcal/mol) |
| --- | --- | --- |
| 1 | H18-N1-C2-C3 -28°; C4-C5-C6-C7 -95°; C5-C6-C7-C8 58°; C6-C7-C8-O9 59°; C7-C8-O9-C10 -177° | 0.00 |
| 2 | H18-N1-C2-C3 156°; C4-C5-C6-C7 -96°; C5-C6-C7-C8 57°; C6-C7-C8-O9 60°; C7-C8-O9-C10 -174° | 0.04 |
| 3 | H18-N1-C2-C3 27°; C4-C5-C6-C7 84°; C5-C6-C7-C8 178°; C6-C7-C8-O9 63°; C7-C8-O9-C10 -178° | 1.24 |
| 4 | H18-N1-C2-C3 28°; C4-C5-C6-C7 72°; C5-C6-C7-C8 70°; C6-C7-C8-O9 -168°; C7-C8-O9-C10 79° | 1.28 |
| 5 | H18-N1-C2-C3 -27°; C4-C5-C6-C7 111°; C5-C6-C7-C8 -60°; C6-C7-C8-O9 -179°; C7-C8-O9-C10 -180° | 1.31 |